## Conformers, computed (gas phase, atoms numbered as in the SMILES, hydrogens last, machine-learned potential, ±0.4 kJ/mol)

### CS(=O)(=O)c1cc2cccc(N)c2[nH]1

| conformer | shape | energy above the lowest (kJ/mol) |
| --- | --- | --- |
| 1 | C1-S2-C5-C6 -88°; C10-C11-N12-H22 12° | 0.0 |
| 2 | C1-S2-C5-C6 79°; C10-C11-N12-H22 11° | 0.6 |

### CS(=O)(=O)c1cccc2cc(C(=O)O)[nH]c12

| conformer | shape | energy above the lowest (kJ/mol) |
| --- | --- | --- |
| 1 | C1-S2-C5-C6 -91°; C10-C11-C12-O13 -180°; C11-C12-O14-H24 -180°; hydrogen bond N15-H···O3 2.21 Å | 0.0 |
| 2 | C1-S2-C5-C6 -89°; C10-C11-C12-O13 0°; C11-C12-O14-H24 179°; hydrogen bond N15-H···O3 2.17 Å | 3.1 |
| 3 | C1-S2-C5-C6 -90°; C10-C11-C12-O13 178°; C11-C12-O14-H24 -2°; hydrogen bond N15-H···O3 2.20 Å | 20.7 |

### CS(=O)(=O)c1cccc2cc(C3CC3)[nH]c12

| conformer | shape | energy above the lowest (kJ/mol) |
| --- | --- | --- |
| 1 | C1-S2-C5-C6 87°; C10-C11-C12-C13 92°; hydrogen bond N15-H···O4 2.15 Å | 0.0 |
| 2 | C1-S2-C5-C6 88°; C10-C11-C12-C13 143°; hydrogen bond N15-H···O4 2.12 Å | 0.1 |
| 3 | C1-S2-C5-C6 87°; C10-C11-C12-C13 -20°; hydrogen bond N15-H···O4 2.15 Å | 0.5 |
| 4 | C1-S2-C5-C6 86°; C10-C11-C12-C13 -85°; hydrogen bond N15-H···O3 2.14 Å | 5.0 |

### CS(=O)(=O)c1cccc2cc(C=O)[nH]c12

| conformer | shape | energy above the lowest (kJ/mol) |
| --- | --- | --- |
| 1 | C1-S2-C5-C6 91°; C10-C11-C12-O13 180°; hydrogen bond N14-H···O3 2.20 Å | 0.0 |
| 2 | C1-S2-C5-C6 -87°; C10-C11-C12-O13 0°; hydrogen bond N14-H···O4 2.12 Å | 11.6 |

### CS(=O)(=O)c1cccc2cc(N)[nH]c12

| conformer | shape | energy above the lowest (kJ/mol) |
| --- | --- | --- |
| 1 | C1-S2-C5-C6 -84°; C10-C11-N12-H22 -140°; hydrogen bond N13-H···O3 2.11 Å | 0.0 |
| 2 | C1-S2-C5-C6 88°; C10-C11-N12-H22 -138°; hydrogen bond N13-H···O3 2.13 Å | 0.0 |

### CSc1cc2cccc(-c3ccccc3)c2[nH]1

| conformer | shape | energy above the lowest (kJ/mol) |
| --- | --- | --- |
| 1 | C1-S2-C3-C4 -98°; C8-C9-C10-C11 45° | 0.0 |
| 2 | C1-S2-C3-C4 92°; C8-C9-C10-C11 -45° | 0.1 |
| 3 | C1-S2-C3-C4 -3°; C8-C9-C10-C11 -134° | 1.7 |